Calculated reaction enthalpies from bond strengths (gas phase, 298.15 K, bond dissociation enthalpies in kJ/mol, from a machine-learned potential, ±1.6 kJ/mol):

CSC (dimethyl sulfide) + N (ammonia) → CN (methylamine) + CS (methanethiol); broken C-S in CSC (dimethyl sulfide) 304.5, N-H in N (ammonia) 448.6; formed C-N in CN (methylamine) 352.4, S-H in CS (methanethiol) 360.3; ΔH 753.1 - 712.7 = 40.4 kJ/mol